Bond lengths and angles of C=CN1CN[C@@H]2[C@H]1CCN([C@@H](C)S[C@H]1CCCCS1)[C@@H]2C(=O)OC (calculated, gas phase, atoms numbered as in the SMILES, hydrogens last)

bond	length (Å)
C1=C2	1.341
C2-N3	1.381
N3-C4	1.462
C4-N5	1.445
N5-C6	1.460
C6-C7	1.554
C7-C8	1.518
C8-C9	1.528
C9-N10	1.470
N10-C11	1.454
C11-C12	1.520
C11-S13	1.833
S13-C14	1.822
C14-C15	1.528
C15-C16	1.526
C16-C17	1.526
C17-C18	1.521
C18-S19	1.806
N10-C20	1.454
C20-C21	1.528
C21=O22	1.207
C21-O23	1.341
O23-C24	1.435
C7-N3	1.460
S19-C14	1.813
C20-C6	1.535
C1-H25	1.078
C1-H26	1.080
C2-H27	1.084
C4-H28	1.088
C4-H29	1.099
N5-H30	1.012
C6-H31	1.092
C7-H32	1.096
C8-H33	1.092
C8-H34	1.091
C9-H35	1.090
C9-H36	1.096
C11-H37	1.097
C12-H38	1.089
C12-H39	1.089
C12-H40	1.087
C14-H41	1.091
C15-H42	1.093
C15-H43	1.092
C16-H44	1.091
C16-H45	1.094
C17-H46	1.092
C17-H47	1.092
C18-H48	1.089
C18-H49	1.092
C20-H50	1.093
C24-H51	1.086
C24-H52	1.087
C24-H53	1.084

angle	value (degrees)
C1-C2-N3	126.2
C2-N3-C4	119.1
C2-N3-C7	118.5
C4-N3-C7	108.2
N3-C4-N5	105.4
C4-N5-C6	104.0
N5-C6-C7	107.0
N5-C6-C20	117.2
C7-C6-C20	110.9
C6-C7-C8	111.0
C6-C7-N3	102.7
C8-C7-N3	113.2
C7-C8-C9	110.3
C8-C9-N10	110.2